Calculated tautomers (gas phase, 298.15 K, machine-learned potential, ±2 kJ/mol)

tautomer A: tautomer B | ΔH (A to B) (kJ/mol) | ΔG (A to B) (kJ/mol) | B at equilibrium (%)
COC(=O)CNC(=O)C(N)C(=N)O: COC(=O)CNC(=O)C(N)C(N)=O | -65.3 | -65.6 | >99
COC(O)=CN=C(O)C(N)C(=N)O: COC(=O)CNC(=O)C(N)C(N)=O | -194.8 | -198.9 | >99
COC(O)=CNC(=O)C(N)C(N)=O: COC(=O)CNC(=O)C(N)C(N)=O | -104.5 | -104.5 | >99
COC(=O)CNC(O)=C(N)C(=N)O: COC(=O)CNC(=O)C(N)C(N)=O | -106.5 | -111.7 | >99
COC(O)=CNC(O)C(N)=C1CC1: COC(=O)CNC(=O)C(N)C1CC1 | -262.3 | -260.8 | >99
COC(O)=CNC(O)=C(N)C1CC1: COC(=O)CNC(=O)C(N)C1CC1 | -204.8 | -203.6 | >99
COC(O)=CNC(O)C(=N)C1CC1: COC(=O)CNC(=O)C(N)C1CC1 | -182.6 | -187.3 | >99
COC(=O)CNC(O)C(N)=C1CC1: COC(=O)CNC(=O)C(N)C1CC1 | -145.2 | -146.0 | >99
COC(=O)CNC(O)=C(N)Cl: COC(=O)CNC(=O)C(N)Cl | -112.3 | -114.7 | >99
COC(O)=CNC(=O)C(N)Cl: COC(=O)CNC(=O)C(N)Cl | -99.3 | -103.6 | >99
COC(O)=CNC(O)C(=N)Cl: COC(=O)CNC(=O)C(N)Cl | -206.9 | -207.9 | >99
COC(O)=CN=C(O)C(N)Cl: COC(=O)CNC(=O)C(N)Cl | -142.6 | -147.2 | >99
COC(O)=CNC(O)=C(N)N(C)C: COC(=O)CNC(=O)C(N)N(C)C | -213.1 | -211.0 | >99
COC(=O)CN=C(O)C(N)N(C)C: COC(=O)CNC(=O)C(N)N(C)C | -57.7 | -60.5 | >99
COC(=O)CNC(O)C(=N)N(C)C: COC(=O)CNC(=O)C(N)N(C)C | -62.7 | -62.0 | >99
COC(O)=CNC(=O)C(N)N(C)C: COC(=O)CNC(=O)C(N)N(C)C | -95.7 | -99.9 | >99
C=C(O)NC(=N)C(O)NCC(=O)OC: COC(=O)CNC(=O)C(N)NC(C)=O | -156.7 | -162.6 | >99
C=C(O)NC(N)C(=O)NCC(=O)OC: COC(=O)CNC(=O)C(N)NC(C)=O | -116.5 | -119.5 | >99
COC(=O)CN=C(O)C(N)NC(C)=O: COC(=O)CNC(=O)C(N)NC(C)=O | -66.1 | -68.8 | >99
COC(=O)CN=C(O)C(N)N=C(C)O: COC(=O)CNC(=O)C(N)NC(C)=O | -99.0 | -104.1 | >99
COC(=O)CN=C(O)C(N)O: COC(=O)CNC(=O)C(N)O | -63.1 | -65.2 | >99
COC(O)=CNC(O)C(N)=O: COC(=O)CNC(=O)C(N)O | -116.5 | -116.8 | >99
COC(=O)CNC(O)C(N)=O: COC(=O)CNC(=O)C(N)O | -7.7 | -11.0 | 99
COC(O)=CN=C(O)C(N)O: COC(=O)CNC(=O)C(N)O | -141.7 | -143.0 | >99
COC(O)=CN=C(O)C(N)OC: COC(=O)CNC(=O)C(N)OC | -137.4 | -140.4 | >99
COC(=O)CN=C(O)C(N)OC: COC(=O)CNC(=O)C(N)OC | -62.4 | -65.1 | >99
COC(=O)CNC(O)=C(N)OC: COC(=O)CNC(=O)C(N)OC | -117.3 | -114.9 | >99
COC(O)=CNC(O)=C(N)OC: COC(=O)CNC(=O)C(N)OC | -223.4 | -221.0 | >99
COC(O)=CNC(O)C(=N)S: COC(=O)CNC(=O)C(N)S | -184.0 | -185.7 | >99
COC(=O)CNC(O)C(N)=S: COC(=O)CNC(=O)C(N)S | -31.0 | -35.8 | >99
COC(=O)CNC(O)C(=N)S: COC(=O)CNC(=O)C(N)S | -80.3 | -85.7 | >99
COC(O)=CNC(O)=C(N)S: COC(=O)CNC(=O)C(N)S | -182.8 | -182.5 | >99
COC(O)=CNC(O)C(=N)SC: COC(=O)CNC(=O)C(N)SC | -197.0 | -196.0 | >99
COC(=O)CN=C(O)C(N)SC: COC(=O)CNC(=O)C(N)SC | -63.4 | -66.5 | >99
COC(O)=CNC(O)=C(N)SC: COC(=O)CNC(=O)C(N)SC | -183.8 | -181.5 | >99
COC(O)=CNC(=O)C(N)SC: COC(=O)CNC(=O)C(N)SC | -96.5 | -99.5 | >99
COC(O)=CNC(O)C(=N)c1ccccc1: COC(=O)CNC(=O)C(N)c1ccccc1 | -196.2 | -198.5 | >99
COC(O)=CNC(=O)C(N)c1ccccc1: COC(=O)CNC(=O)C(N)c1ccccc1 | -98.8 | -100.9 | >99
COC(O)=CN=C(O)C(N)c1ccccc1: COC(=O)CNC(=O)C(N)c1ccccc1 | -140.8 | -142.4 | >99
COC(O)=CNC(O)=C(N)c1ccccc1: COC(=O)CNC(=O)C(N)c1ccccc1 | -198.5 | -197.6 | >99
COC(N)=C(O)NCBr: COC(N)C(=O)NCBr | -105.3 | -104.7 | >99
COC(N)C(O)=NCBr: COC(N)C(=O)NCBr | -63.2 | -63.2 | >99
COC(=N)C(O)NCBr: COC(N)C(=O)NCBr | -46.0 | -48.1 | >99
COC(N)=C(O)NCC(C)(C)C: COC(N)C(=O)NCC(C)(C)C | -120.9 | -119.6 | >99
COC(N)C(O)=NCC(C)(C)C: COC(N)C(=O)NCC(C)(C)C | -56.7 | -57.4 | >99
COC(=N)C(O)NCC(C)(C)C: COC(N)C(=O)NCC(C)(C)C | -61.2 | -63.6 | >99